A distorted molecule, calculated positions (nm) and forces (kJ/mol/nm, ±9). Atoms in the order of the SMILES, hydrogens last

**CSC/C=C/OP(=O)(O)O**

Energy above the relaxed shape: 50.7 kJ/mol

atom	x (nm)	y (nm)	z (nm)	Fx (kJ/mol/nm)	Fy (kJ/mol/nm)	Fz (kJ/mol/nm)
C1	0.1937	-0.1850	-0.0586	-1446	2769	-1124
S2	0.0671	-0.3123	-0.0476	69	181	-12
C3	-0.0434	-0.2324	0.0722	-31	38	1
C4	-0.1061	-0.1090	0.0171	-15	-71	-10
C5	-0.0771	0.0114	0.0643	-2	5	3
O6	-0.1373	0.1246	0.0112	-9	9	-2
P7	-0.0571	0.2610	0.0123	3	20	5
O8	0.0105	0.2981	0.1351	-9	-5	-8
O9	-0.1682	0.3624	-0.0325	8	-10	6
O10	0.0390	0.2421	-0.1125	-1	6	0
H11	0.2428	-0.1709	0.0374	-83	172	-13
H12	0.2669	-0.2196	-0.1312	-62	136	-78
H13	0.1428	-0.0722	-0.0997	1561	-3240	1216
H14	-0.1186	-0.3077	0.0955	-2	-6	1
H15	0.0123	-0.2110	0.1634	4	-1	4
H16	-0.1739	-0.1189	-0.0667	6	5	9
H17	-0.0100	0.0305	0.1470	11	3	7
H18	-0.2135	0.3378	-0.1136	0	-1	-1
H19	0.1214	0.2899	-0.0998	-4	-10	-1